**Conformers (calculated, gas phase, atoms numbered as in the SMILES, hydrogens last, machine-learned potential, ±0.004 eV)**

CC(=O)[C@H]1CCC[C@H](C(N)=O)N1:

| conformer | shape | relative energy (eV) |
| --- | --- | --- |
| 1 | C1-C2-C4-C5 83°; C7-C8-C9-N10 -152°; C8-C9-N10-H24 -172°; C2 on C4 equatorial; C9 on C8 axial | 0.000 |
| 2 | C1-C2-C4-C5 46°; C7-C8-C9-N10 -105°; C8-C9-N10-H24 173°; C2 on C4 axial; C9 on C8 equatorial | 0.038 |
| 3 | C1-C2-C4-C5 -97°; C7-C8-C9-N10 -157°; C8-C9-N10-H24 7°; C2 on C4 equatorial; C9 on C8 axial | 0.114 |

CC(=O)[C@H]1CCC[C@@H](C(N)=O)N1:

| conformer | shape | relative energy (eV) |
| --- | --- | --- |
| 1 | C1-C2-C4-C5 43°; C7-C8-C9-N10 100°; C8-C9-N10-H24 -175°; C2 on C4 equatorial; C9 on C8 equatorial | 0.000 |
| 2 | C1-C2-C4-C5 86°; C7-C8-C9-N10 148°; C8-C9-N10-H24 3°; C2 on C4 equatorial; C9 on C8 equatorial | 0.016 |
| 3 | C1-C2-C4-C5 -45°; C7-C8-C9-N10 102°; C8-C9-N10-H24 -6°; C2 on C4 equatorial; C9 on C8 equatorial | 0.083 |
| 4 | C1-C2-C4-C5 174°; C7-C8-C9-N10 146°; C8-C9-N10-H24 6°; C2 on C4 equatorial; C9 on C8 equatorial | 0.088 |

C=C[C@H](S/C=C\C=O)C(C)=O:

| conformer | shape | relative energy (eV) |
| --- | --- | --- |
| 1 | C1-C2-C3-S4 122°; C2-C3-S4-C5 -63°; C3-S4-C5-C6 180°; C5-C6-C7-O8 0°; C2-C3-C9-C10 -145° | 0.000 |
| 2 | C1-C2-C3-S4 -111°; C2-C3-S4-C5 -64°; C3-S4-C5-C6 169°; C5-C6-C7-O8 178°; C2-C3-C9-C10 -152° | 0.064 |
| 3 | C1-C2-C3-S4 -123°; C2-C3-S4-C5 175°; C3-S4-C5-C6 -175°; C5-C6-C7-O8 -179°; C2-C3-C9-C10 39° | 0.074 |
| 4 | C1-C2-C3-S4 4°; C2-C3-S4-C5 172°; C3-S4-C5-C6 -178°; C5-C6-C7-O8 -179°; C2-C3-C9-C10 46° | 0.105 |
| 5 | C1-C2-C3-S4 -113°; C2-C3-S4-C5 71°; C3-S4-C5-C6 163°; C5-C6-C7-O8 177°; C2-C3-C9-C10 -145° | 0.116 |

C=Cc1ccc(S(C)(=O)=O)o1:

| conformer | shape | relative energy (eV) |
| --- | --- | --- |
| 1 | C1-C2-C3-C4 -179°; C5-C6-S7-C8 -113° | 0.000 |
| 2 | C1-C2-C3-C4 -2°; C5-C6-S7-C8 114° | 0.052 |

19
C=Cc1ccc(S(C)(=O)=O)o1 conformer 1, 0.000 eV
C 2.6643 1.5221 1.2065
C 2.6998 0.4976 0.3488
C 1.5405 -0.2559 -0.0710
C 1.4041 -1.3242 -0.9119
C 0.0164 -1.6465 -0.9442
C -0.5804 -0.7520 -0.1148
S -2.2538 -0.5843 0.3506
C -2.7233 0.9551 -0.3698
O -2.9466 -1.6393 -0.3222
O -2.3248 -0.4387 1.7701
O 0.3246 0.1049 0.4261
H 3.5688 2.0422 1.4805
H 1.7348 1.8514 1.6477
H 3.6361 0.1713 -0.0836
H 2.2039 -1.8167 -1.4358
H -0.4853 -2.4268 -1.4873
H -2.6351 0.8845 -1.4496
H -2.0861 1.7365 0.0353
H -3.7578 1.1189 -0.0755

19
C=Cc1ccc(S(C)(=O)=O)o1 conformer 2, 0.052 eV
C 1.0931 -3.2502 1.5878
C 0.9478 -1.9228 1.5383
C 0.5616 -1.1896 0.3505
C 0.2902 -1.5351 -0.9442
C -0.0381 -0.3317 -1.6283
C 0.0658 0.6561 -0.7003
S -0.1492 2.3797 -0.8590
C -1.5853 2.7028 0.1115
O 0.9534 3.0419 -0.2368
O -0.4647 2.6001 -2.2367
O 0.4275 0.1589 0.5089
H 0.9233 -3.8737 0.7210
H 1.3906 -3.7382 2.5023
H 1.1238 -1.3169 2.4171
H 0.3268 -2.5275 -1.3568
H -0.3052 -0.1940 -2.6604
H -1.3995 2.3699 1.1290
H -1.7280 3.7810 0.0856
H -2.4340 2.1892 -0.3297